# Computed enthalpies of homolysis of CC(C)c1csc(C#N)n1 (isolated molecules, 298.15 K, machine-learned potential, ±0.5 kcal/mol)

bond: radicals formed | enthalpy of homolysis (kcal/mol)
C-C: [CH3] + C[CH]c1csc(C#N)n1 | 78.3
C-C: C[CH]C + N#Cc1n[c]cs1 | 106.4
C-C: CC(C)c1cs[c]n1 + [C]#N | 127.9
C-H: [CH2]C(C)c1csc(C#N)n1 + [H] | 102.1
C-H: C[C](C)c1csc(C#N)n1 + [H] | 86.6
C-H: CC(C)c1[c]sc(C#N)n1 + [H] | 118.7